Calculated positions (Å), molecules relaxed and distorted. Atoms in the order of the SMILES, hydrogens last

# O=C(CCCO)SCCO

3.950 eV higher:
Positions:
O1 -0.899 -0.767 0.766
C2 -0.056 0.216 1.114
C3 -0.375 1.430 1.465
C4 -0.902 2.228 0.120
C5 -1.754 1.571 -0.724
O6 -2.978 1.013 0.027
S7 1.651 -0.215 0.984
C8 1.611 -1.886 0.597
C9 1.443 -2.175 -1.067
O10 2.588 -1.738 -1.623
H11 0.446 2.107 1.990
H12 -1.248 1.478 2.116
H13 0.023 2.503 -0.524
H14 -1.249 3.182 0.432
H15 -1.352 0.593 -1.240
H16 -2.250 2.085 -1.696
H17 -2.639 0.251 0.449
H18 2.602 -2.428 0.850
H19 0.914 -2.400 1.066
H20 0.565 -1.701 -1.178
H21 1.226 -3.204 -1.102
H22 2.267 -1.705 -2.597

Relaxed:
Positions:
O1 -0.839 -0.808 0.975
C2 -0.015 0.076 1.106
C3 -0.397 1.509 1.372
C4 -0.799 2.231 0.078
C5 -1.812 1.455 -0.755
O6 -2.923 1.017 0.003
S7 1.716 -0.189 0.931
C8 1.698 -1.944 0.516
C9 1.389 -2.207 -0.940
O10 2.477 -1.717 -1.706
H11 0.428 2.037 1.850
H12 -1.244 1.490 2.056
H13 0.087 2.420 -0.532
H14 -1.220 3.197 0.356
H15 -1.323 0.605 -1.239
H16 -2.202 2.099 -1.542
H17 -2.629 0.239 0.489
H18 2.689 -2.322 0.758
H19 0.957 -2.421 1.154
H20 0.452 -1.718 -1.214
H21 1.270 -3.286 -1.079
H22 2.243 -1.763 -2.634

# CC(C)(C)[C@@H](CO)CCC(=O)O

5.353 eV higher:
Positions:
C1 -1.378 -1.428 0.364
C2 -1.100 -0.469 -0.792
C3 -0.949 -1.517 -2.034
C4 -2.177 0.416 -1.001
C5 0.244 0.117 -0.373
C6 0.664 1.266 -1.492
O7 2.018 1.688 -1.537
C8 0.348 0.891 1.080
C9 0.812 0.060 2.133
C10 2.340 0.020 1.936
O11 3.001 0.744 1.102
O12 2.929 -0.735 2.782
H13 -1.762 -0.913 1.403
H14 -0.769 -2.099 0.681
H15 -2.422 -1.921 0.218
H16 -0.604 -0.924 -2.807
H17 -1.821 -2.065 -2.173
H18 -0.103 -2.038 -1.764
H19 -1.957 0.984 -1.928
H20 -2.518 1.151 -0.133
H21 -3.109 -0.100 -1.262
H22 0.990 -0.627 -0.466
H23 0.429 0.932 -2.407
H24 -0.012 2.143 -1.237
H25 2.270 1.347 -0.526
H26 0.485 1.865 0.809
H27 -0.849 1.179 1.199
H28 0.679 0.646 3.152
H29 0.580 -0.830 2.086
H30 3.886 -0.588 2.784

Relaxed:
Positions:
C1 -1.508 -1.423 0.422
C2 -1.094 -0.512 -0.736
C3 -0.868 -1.409 -1.957
C4 -2.239 0.456 -1.038
C5 0.216 0.244 -0.392
C6 0.612 1.259 -1.464
O7 1.989 1.580 -1.428
C8 0.181 0.950 0.979
C9 0.844 0.179 2.110
C10 2.340 0.146 1.984
O11 3.000 0.784 1.199
O12 2.903 -0.681 2.880
H13 -1.735 -0.862 1.329
H14 -0.725 -2.147 0.649
H15 -2.406 -1.981 0.149
H16 -0.645 -0.838 -2.856
H17 -1.765 -1.998 -2.156
H18 -0.044 -2.101 -1.781
H19 -2.018 1.081 -1.902
H20 -2.450 1.112 -0.192
H21 -3.150 -0.103 -1.257
H22 1.013 -0.509 -0.377
H23 0.415 0.875 -2.463
H24 0.010 2.167 -1.337
H25 2.317 1.473 -0.528
H26 0.680 1.918 0.900
H27 -0.849 1.168 1.259
H28 0.630 0.639 3.078
H29 0.491 -0.848 2.180
H30 3.858 -0.622 2.747

# C=C[C@@H](OC/C=C/[Si](C)(C)C)[N+](=O)[O-]

Relaxed:
Positions:
C1 0.664 3.704 2.586
C2 0.221 3.547 1.343
C3 -0.621 2.386 0.922
O4 -0.944 1.586 1.978
C5 -1.495 0.312 1.608
C6 -0.489 -0.540 0.900
C7 -0.655 -1.024 -0.337
Si8 0.591 -2.081 -1.242
C9 2.089 -2.331 -0.158
C10 -0.192 -3.726 -1.648
C11 1.075 -1.207 -2.819
N12 -1.895 2.979 0.271
O13 -2.947 2.917 0.876
O14 -1.725 3.483 -0.829
H15 0.423 2.988 3.358
H16 1.276 4.555 2.846
H17 0.450 4.255 0.559
H18 -0.175 1.842 0.087
H19 -1.792 -0.132 2.556
H20 -2.388 0.454 0.998
H21 0.422 -0.743 1.456
H22 -1.591 -0.771 -0.836
H23 2.570 -1.384 0.092
H24 2.825 -2.947 -0.677
H25 1.833 -2.837 0.772
H26 -0.457 -4.270 -0.741
H27 -1.102 -3.596 -2.236
H28 0.490 -4.350 -2.228
H29 1.798 -1.797 -3.383
H30 1.527 -0.237 -2.610
H31 0.210 -1.039 -3.462

1.932 eV higher:
Positions:
C1 0.665 3.660 2.587
C2 0.224 3.568 1.343
C3 -0.623 2.401 0.856
O4 -0.941 1.589 1.969
C5 -1.473 0.280 1.562
C6 -0.622 -0.557 0.940
C7 -0.714 -1.050 -0.304
Si8 0.542 -2.059 -1.276
C9 2.103 -2.359 -0.199
C10 -0.293 -3.690 -1.648
C11 1.096 -1.204 -2.840
N12 -1.888 2.998 0.304
O13 -2.931 2.882 0.823
O14 -1.771 3.486 -0.883
H15 0.411 3.016 3.395
H16 1.300 4.575 2.840
H17 0.456 4.287 0.573
H18 -0.173 1.840 0.084
H19 -1.791 -0.166 2.544
H20 -2.371 0.531 0.956
H21 0.407 -0.701 1.499
H22 -1.591 -0.706 -0.815
H23 2.547 -1.482 0.062
H24 2.838 -2.883 -0.619
H25 1.776 -2.872 0.777
H26 -0.483 -4.256 -0.740
H27 -1.146 -3.583 -2.243
H28 0.508 -4.354 -2.304
H29 1.736 -1.775 -3.408
H30 1.510 -0.245 -2.647
H31 0.241 -1.076 -3.471

# O=CCO[N+](=O)[O-]

0.757 eV higher:
Positions:
O1 1.763 1.645 -0.505
C2 1.240 0.628 -0.404
C3 -0.249 0.398 -0.740
O4 -0.823 -0.814 -0.361
N5 -0.713 -0.995 1.042
O6 -0.479 -0.081 1.744
O7 -1.305 -1.975 1.422
H8 1.747 -0.217 -0.070
H9 -0.781 1.301 -0.325
H10 -0.411 0.370 -1.797

Relaxed:
Positions:
O1 1.764 1.651 -0.547
C2 1.213 0.592 -0.410
C3 -0.255 0.414 -0.734
O4 -0.761 -0.861 -0.333
N5 -0.815 -0.997 1.073
O6 -0.386 -0.076 1.726
O7 -1.289 -2.034 1.421
H8 1.747 -0.314 -0.075
H9 -0.835 1.228 -0.307
H10 -0.382 0.400 -1.815